# Computed proton affinities (isolated molecules, 298.15 K, ±2 kJ/mol)

## O=C(Cc1ccccc1)NCO

ion formed: atom, proton affinity (kJ/mol)
OCNC(=[OH+])Cc1ccccc1: O, 890

## NC(=O)CC=CCC1CC1

NC(=[OH+])CC=CCC1CC1: O, 901

## COCCC(CC1CC1)C1CC1

C[OH+]CCC(CC1CC1)C1CC1: O, 871

## NC(=O)C1CCCCC1[N+](=O)[O-]

NC(=[OH+])C1CCCCC1[N+](=O)[O-]: O, 881